## Conformers, calculated (isolated molecules, atoms numbered as in the SMILES, hydrogens last, from a machine-learned potential, ±0.4 kJ/mol)

### C#C/C=C/CS(C)(=O)=O

conformer: shape, relative energy (kJ/mol)
1: C3-C4-C5-S6 -118°; C4-C5-S6-C7 63°, 0.0
2: C3-C4-C5-S6 -83°; C4-C5-S6-C7 -56°, 4.9
3: C3-C4-C5-S6 108°; C4-C5-S6-C7 175°, 6.5
4: C3-C4-C5-S6 0°; C4-C5-S6-C7 -180°, 16.0

### C#C/C=C\CS(C)(=O)=O

1: C3-C4-C5-S6 -107°; C4-C5-S6-C7 66°, 0.0
2: C3-C4-C5-S6 -118°; C4-C5-S6-C7 -178°, 9.5
3: C3-C4-C5-S6 -115°; C4-C5-S6-C7 -178°, 9.6
4: C3-C4-C5-S6 -100°; C4-C5-S6-C7 -60°, 11.4
5: C3-C4-C5-S6 -103°; C4-C5-S6-C7 -64°, 11.5

### C=C[C@H](O/C=C/CCO)[Si](C)(C)C

1: C1-C2-C3-O4 7°; C2-C3-O4-C5 141°; C3-O4-C5-C6 0°; C5-C6-C7-C8 -113°; C6-C7-C8-O9 63°, 0.0
2: C1-C2-C3-O4 8°; C2-C3-O4-C5 145°; C3-O4-C5-C6 3°; C5-C6-C7-C8 110°; C6-C7-C8-O9 -63°, 0.7
3: C1-C2-C3-O4 9°; C2-C3-O4-C5 147°; C3-O4-C5-C6 1°; C5-C6-C7-C8 -118°; C6-C7-C8-O9 -61°, 4.7
4: C1-C2-C3-O4 9°; C2-C3-O4-C5 147°; C3-O4-C5-C6 0°; C5-C6-C7-C8 -122°; C6-C7-C8-O9 -60°, 5.8
5: C1-C2-C3-O4 -139°; C2-C3-O4-C5 66°; C3-O4-C5-C6 -162°; C5-C6-C7-C8 -121°; C6-C7-C8-O9 -61°, 7.3